Conformers, calculated (isolated molecules, atoms numbered as in the SMILES, hydrogens last, ±0.4 kJ/mol)

**CC(=O)NC(=S)CCF**

| conformer | shape | ΔE (kJ/mol) |
| --- | --- | --- |
| 1 | C1-C2-N4-C5 178°; C2-N4-C5-S6 -169°; N4-C5-C7-C8 69°; C5-C7-C8-F9 62° | 0.00 |
| 2 | C1-C2-N4-C5 -178°; C2-N4-C5-S6 -173°; N4-C5-C7-C8 171°; C5-C7-C8-F9 -74° | 1.97 |
| 3 | C1-C2-N4-C5 -5°; C2-N4-C5-S6 -2°; N4-C5-C7-C8 69°; C5-C7-C8-F9 -70° | 2.39 |
| 4 | C1-C2-N4-C5 -2°; C2-N4-C5-S6 -1°; N4-C5-C7-C8 178°; C5-C7-C8-F9 -180° | 6.79 |
| 5 | C1-C2-N4-C5 0°; C2-N4-C5-S6 -1°; N4-C5-C7-C8 104°; C5-C7-C8-F9 -178° | 8.40 |

**C=Cc1cc(C(F)(F)F)no1**

| conformer | shape | ΔE (kJ/mol) |
| --- | --- | --- |
| 1 | C1-C2-C3-C4 180°; C4-C5-C6-F7 120° | 0.00 |
| 2 | C1-C2-C3-C4 0°; C4-C5-C6-F7 0° | 3.02 |

**CS(=O)(=O)c1ccc(C(N)=O)cn1**

| conformer | shape | ΔE (kJ/mol) |
| --- | --- | --- |
| 1 | C1-S2-C5-C6 133°; C7-C8-C9-N10 161°; C8-C9-N10-H19 -20° | 0.00 |
| 2 | C1-S2-C5-C6 138°; C7-C8-C9-N10 -21°; C8-C9-N10-H19 -20° | 2.78 |
| 3 | C1-S2-C5-C6 -12°; C7-C8-C9-N10 163°; C8-C9-N10-H19 -18° | 22.85 |

**C#CCNC(=O)C(N)N**

| conformer | shape | ΔE (kJ/mol) |
| --- | --- | --- |
| 1 | C2-C3-N4-C5 -160°; C3-N4-C5-O6 0°; N4-C5-C7-N8 -20°; C5-C7-N8-H15 159°; C5-C7-N9-H17 -33° | 0.00 |
| 2 | C2-C3-N4-C5 113°; C3-N4-C5-O6 3°; N4-C5-C7-N8 154°; C5-C7-N8-H15 -62°; C5-C7-N9-H17 -172° | 5.09 |
| 3 | C2-C3-N4-C5 -159°; C3-N4-C5-O6 2°; N4-C5-C7-N8 -23°; C5-C7-N8-H15 172°; C5-C7-N9-H17 -52° | 5.12 |
| 4 | C2-C3-N4-C5 178°; C3-N4-C5-O6 -1°; N4-C5-C7-N8 154°; C5-C7-N8-H15 -61°; C5-C7-N9-H17 -173° | 5.21 |
| 5 | C2-C3-N4-C5 -132°; C3-N4-C5-O6 -2°; N4-C5-C7-N8 101°; C5-C7-N8-H15 -57°; C5-C7-N9-H17 -75° | 5.86 |

**CC[C@@H](OC(=O)N1C[C@@H]1S(N)(=O)=O)C(F)F**

| conformer | shape | ΔE (kJ/mol) |
| --- | --- | --- |
| 1 | C1-C2-C3-O4 67°; C2-C3-O4-C5 -149°; C3-O4-C5-O6 3°; O4-C5-N7-C8 141°; C8-C9-S10-N11 -156° | 0.00 |
| 2 | C1-C2-C3-O4 68°; C2-C3-O4-C5 -155°; C3-O4-C5-O6 2°; O4-C5-N7-C8 140°; C8-C9-S10-N11 82° | 18.06 |
| 3 | C1-C2-C3-O4 55°; C2-C3-O4-C5 70°; C3-O4-C5-O6 0°; O4-C5-N7-C8 -50°; C8-C9-S10-N11 -148°; hydrogen bond N11-H···O6 2.14 Å | 19.60 |

**CC[C@@H](OC(=O)N1C[C@H]1S(N)(=O)=O)C(F)F**

| conformer | shape | ΔE (kJ/mol) |
| --- | --- | --- |
| 1 | C1-C2-C3-O4 66°; C2-C3-O4-C5 -153°; C3-O4-C5-O6 5°; O4-C5-N7-C8 50°; C8-C9-S10-N11 144°; hydrogen bond N11-H···O6 2.06 Å | 0.00 |
| 2 | C1-C2-C3-O4 176°; C2-C3-O4-C5 -80°; C3-O4-C5-O6 -3°; O4-C5-N7-C8 -136°; C8-C9-S10-N11 150° | 9.90 |
| 3 | C1-C2-C3-O4 -59°; C2-C3-O4-C5 -85°; C3-O4-C5-O6 2°; O4-C5-N7-C8 143°; C8-C9-S10-N11 131° | 20.23 |